Calculated conformers of CN(C)c1c(CS[C@@H]2CCOCCO2)[nH]c2c1O[C@H](N)C[C@@H]2Br (gas phase, atoms numbered as in the SMILES, hydrogens last, ±0.4 kJ/mol)

conformer  shape                                                                                                                             energy above the lowest (kJ/mol)
1          C1-N2-C4-C5 120°; C4-C5-C6-S7 131°; C5-C6-S7-C8 -78°; C6-S7-C8-C9 180°; O18-C19-N20-H43 49°                                       0.0
2          C1-N2-C4-C5 117°; C4-C5-C6-S7 -121°; C5-C6-S7-C8 -86°; C6-S7-C8-C9 -162°; O18-C19-N20-H43 50°; hydrogen bond N15-H···O14 1.96 Å   1.2
3          C1-N2-C4-C5 98°; C4-C5-C6-S7 127°; C5-C6-S7-C8 -56°; C6-S7-C8-C9 -56°; O18-C19-N20-H43 50°                                        13.3
4          C1-N2-C4-C5 118°; C4-C5-C6-S7 -134°; C5-C6-S7-C8 58°; C6-S7-C8-C9 -176°; O18-C19-N20-H43 57°                                      25.0
5          C1-N2-C4-C5 -119°; C4-C5-C6-S7 -114°; C5-C6-S7-C8 -94°; C6-S7-C8-C9 -166°; O18-C19-N20-H43 60°; hydrogen bond N15-H···O14 2.00 Å  30.5